**Geometry and vibrations of C[C@H]1CC[C@H]2COC[C@H](S(C)(=O)=O)[C@@H]2CC1, C12H22O3S, calculated (isolated molecules, Å, at the energy minimum)**

38
C[C@H]1CC[C@H]2COC[C@H](S(C)(=O)=O)[C@@H]2CC1
C 2.00 3.13 -1.69
C 1.32 2.49 -0.48
C -0.18 2.31 -0.72
C -0.59 1.05 -1.49
C -0.85 -0.15 -0.58
C -1.60 -1.23 -1.36
O -1.92 -2.35 -0.55
C -0.75 -2.99 -0.09
C 0.10 -2.06 0.79
S -0.56 -1.98 2.46
C -2.16 -1.21 2.41
O -0.77 -3.34 2.86
O 0.30 -1.14 3.25
C 0.41 -0.76 0.03
C 1.31 0.22 0.80
C 2.05 1.18 -0.13
H 3.07 3.23 -1.52
H 1.86 2.52 -2.58
H 1.59 4.12 -1.89
H 1.43 3.16 0.37
H -0.71 2.31 0.23
H -0.54 3.19 -1.26
H -1.51 1.26 -2.04
H 0.17 0.80 -2.24
H -1.51 0.19 0.22
H -1.00 -1.55 -2.22
H -2.55 -0.84 -1.73
H -1.06 -3.87 0.47
H -0.13 -3.30 -0.94
H 1.04 -2.57 1.02
H -2.75 -1.68 1.62
H -2.58 -1.41 3.39
H -2.04 -0.15 2.25
H 1.02 -1.11 -0.82
H 0.73 0.77 1.55
H 2.03 -0.36 1.36
H 3.01 1.45 0.32
H 2.30 0.66 -1.06

Harmonic vibrations (cm^-1): 34, 64, 78, 122, 151, 180, 218, 232, 244, 250, 254, 268, 298, 316, 318, 336, 349, 385, 423, 447, 462, 474, 502, 541, 558, 608, 642, 719, 739, 788, 833, 856, 869, 921, 933, 957, 962, 976, 984, 989, 1006, 1020, 1036, 1054, 1090, 1096, 1105, 1125, 1149, 1152, 1163, 1184, 1199, 1206, 1235, 1239, 1269, 1276, 1284, 1302, 1315, 1333, 1339, 1344, 1354, 1358, 1369, 1375, 1377, 1388, 1392, 1404, 1408, 1413, 1416, 1421, 1459, 1474, 1484, 1489, 1498, 1500, 1502, 1506, 1509, 1512, 2958, 2970, 2989, 3006, 3017, 3018, 3025, 3031, 3034, 3041, 3048, 3060, 3062, 3067, 3069, 3091, 3097, 3101, 3110, 3138, 3166, 3184
Zero-point energy: 211.1 kcal/mol
Entropy at 298.15 K (vibrations below 60 cm^-1 counted as 60): 516.0 J/(mol K)
Rotational constants (GHz): 0.848, 0.326, 0.276